Calculated positions (Å) and forces (kcal/mol/Å, ±0.2), a distorted molecule. Atoms in the order of the SMILES, hydrogens last

# C#CC[C@H]1C[C@@H]1C(F)(F)F

Energy above the relaxed shape: 34.0 kcal/mol

Positions:
C1 0.640 0.104 -2.996
C2 0.048 0.660 -2.105
C3 -0.653 1.309 -1.000
C4 -0.701 0.468 0.260
C5 -0.843 -1.023 0.205
C6 0.458 -0.404 0.633
C7 0.875 -0.489 2.057
F8 1.712 0.505 2.388
F9 1.514 -1.636 2.319
F10 -0.481 -0.400 3.151
H11 1.159 -0.373 -3.790
H12 -1.672 1.538 -1.313
H13 -0.164 2.260 -0.782
H14 -1.203 0.952 1.087
H15 -0.844 -1.494 -0.766
H16 -1.447 -1.494 0.963
H17 1.287 -0.460 -0.057

Forces:
C1 0.4 -0.5 -0.1
C2 0.0 0.3 0.4
C3 1.0 -0.5 -0.3
C4 -3.4 0.0 -0.1
C5 -2.1 1.0 -0.8
C6 -20.2 1.4 15.4
C7 -12.6 -0.2 37.2
F8 -30.4 -17.7 7.3
F9 -26.5 22.3 8.8
F10 88.0 -5.5 -72.1
H11 -0.1 0.0 -0.1
H12 -0.1 0.0 0.2
H13 -0.1 0.1 0.0
H14 0.9 -1.1 0.5
H15 0.7 0.3 -0.3
H16 0.9 0.5 0.9
H17 3.7 -0.5 3.1